**Calculated geometry (gas phase, Å, at the energy minimum)**

**CN(C)c1ccc2c(S(C)(=O)=O)c[nH]c2c1, C11H14N2O2S**

30
C11H14N2O2S
C -1.80 -3.55 0.58
N -0.50 -3.09 0.16
C 0.18 -3.94 -0.80
C -0.33 -1.71 0.03
C 0.80 -1.19 -0.65
C 1.04 0.17 -0.76
C 0.13 1.06 -0.19
C 0.02 2.49 -0.10
S 1.13 3.68 -0.69
C 2.45 3.64 0.48
O 1.66 3.22 -1.94
O 0.50 4.96 -0.60
C -1.13 2.79 0.57
N -1.75 1.61 0.92
C -1.00 0.54 0.47
C -1.26 -0.82 0.58
H -1.79 -4.64 0.61
H -2.03 -3.19 1.58
H -2.61 -3.23 -0.10
H 1.26 -3.86 -0.68
H -0.09 -4.97 -0.60
H -0.07 -3.70 -1.84
H 1.51 -1.87 -1.10
H 1.90 0.53 -1.31
H 2.85 2.63 0.52
H 3.20 4.34 0.11
H 2.07 3.96 1.45
H -1.55 3.75 0.81
H -2.63 1.55 1.39
H -2.15 -1.16 1.08

Rotational constants (GHz): 1.260, 0.247, 0.217

**CN(C)c1ccc2c(S)c[nH]c2c1, C10H12N2S**

25
C10H12N2S
C 2.13 2.29 -0.54
N 0.73 2.07 -0.86
C -0.07 3.23 -0.50
C 0.20 0.82 -0.49
C -1.14 0.52 -0.87
C -1.72 -0.69 -0.57
C -0.97 -1.66 0.11
C -1.24 -3.00 0.57
S -2.70 -3.93 0.35
C -0.09 -3.45 1.15
N 0.88 -2.47 1.08
C 0.36 -1.37 0.45
C 0.96 -0.13 0.18
H 2.44 3.24 -0.96
H 2.74 1.50 -0.97
H 2.31 2.32 0.55
H -1.10 3.11 -0.83
H -0.08 3.40 0.59
H 0.34 4.11 -0.98
H -1.70 1.25 -1.43
H -2.74 -0.90 -0.88
H -3.44 -3.33 1.30
H 0.12 -4.40 1.61
H 1.81 -2.55 1.44
H 1.97 0.06 0.49

Rotational constants (GHz): 1.842, 0.374, 0.317

**COC(=O)c1c[nH]c2cc(Br)ccc12, C10H8BrNO2**

22
C10H8BrNO2
C 0.52 3.89 -1.55
O 0.01 2.92 -0.63
C 0.37 1.65 -0.90
O 1.05 1.35 -1.85
C -0.16 0.71 0.07
C -0.93 1.01 1.17
N -1.22 -0.14 1.85
C -0.64 -1.21 1.20
C -0.66 -2.57 1.53
C 0.02 -3.41 0.67
Br 0.03 -5.27 1.04
C 0.70 -2.95 -0.46
C 0.72 -1.60 -0.77
C 0.04 -0.71 0.07
H 0.12 4.84 -1.23
H 0.20 3.66 -2.56
H 1.61 3.90 -1.52
H -1.29 1.96 1.51
H -1.76 -0.20 2.69
H -1.18 -2.95 2.40
H 1.22 -3.66 -1.09
H 1.24 -1.23 -1.64

Rotational constants (GHz): 1.857, 0.200, 0.181

**COC(=O)c1c[nH]c2cc(C(C)(C)C)ccc12, C14H17NO2**

34
C14H17NO2
C -3.60 -4.88 -1.23
O -3.26 -3.76 -0.41
C -2.19 -3.06 -0.84
O -1.57 -3.35 -1.84
C -1.88 -1.94 0.03
C -2.55 -1.58 1.17
N -1.96 -0.47 1.71
C -0.89 -0.09 0.92
C -0.01 0.98 1.08
C 0.99 1.16 0.14
C 2.00 2.30 0.23
C 1.77 3.18 1.45
C 3.42 1.72 0.31
C 1.89 3.17 -1.03
C 1.07 0.25 -0.94
C 0.20 -0.81 -1.10
C -0.81 -0.99 -0.15
H -4.46 -5.34 -0.76
H -3.84 -4.55 -2.24
H -2.77 -5.58 -1.28
H -3.40 -2.04 1.64
H -2.26 -0.01 2.55
H -0.12 1.65 1.93
H 0.79 3.65 1.43
H 2.52 3.97 1.46
H 1.87 2.61 2.38
H 3.52 1.09 1.19
H 4.15 2.53 0.37
H 3.66 1.11 -0.56
H 2.08 2.61 -1.93
H 0.88 3.60 -1.11
H 2.60 3.99 -0.98
H 1.85 0.38 -1.68
H 0.29 -1.49 -1.93

Rotational constants (GHz): 1.335, 0.217, 0.195

**COC(=O)c1c[nH]c2cc(F)ccc12, C10H8FNO2**

22
C10H8FNO2
C 2.48 2.51 2.27
O 1.70 1.34 2.03
C 1.12 1.30 0.81
O 1.23 2.18 -0.00
C 0.34 0.08 0.62
C 0.19 -0.95 1.51
N -0.61 -1.91 0.96
C -1.00 -1.52 -0.31
C -1.80 -2.18 -1.23
C -2.00 -1.52 -2.42
F -2.77 -2.11 -3.36
C -1.44 -0.27 -2.72
C -0.65 0.37 -1.79
C -0.41 -0.26 -0.56
H 2.89 2.39 3.26
H 1.85 3.40 2.22
H 3.27 2.60 1.53
H 0.60 -1.05 2.50
H -0.88 -2.76 1.41
H -2.25 -3.15 -1.05
H -1.65 0.17 -3.68
H -0.21 1.33 -1.99

Rotational constants (GHz): 1.907, 0.377, 0.315

**COC(=O)c1c[nH]c2cc(OC(C)=O)ccc12, C12H11NO4**

28
C12H11NO4
C -2.74 3.69 -3.26
O -2.60 2.90 -2.08
C -1.52 2.09 -2.08
O -0.74 2.03 -2.99
C -1.42 1.30 -0.85
C -2.29 1.33 0.21
N -1.86 0.46 1.17
C -0.70 -0.16 0.75
C 0.08 -1.11 1.39
C 1.21 -1.52 0.71
O 2.04 -2.52 1.23
C 2.54 -2.38 2.49
C 3.42 -3.55 2.81
O 2.30 -1.46 3.21
C 1.55 -1.04 -0.56
C 0.76 -0.11 -1.19
C -0.39 0.35 -0.53
H -1.87 4.33 -3.39
H -2.83 3.05 -4.13
H -3.63 4.28 -3.11
H -3.18 1.92 0.34
H -2.31 0.30 2.05
H -0.15 -1.49 2.38
H 2.85 -4.48 2.72
H 3.80 -3.45 3.82
H 4.24 -3.61 2.09
H 2.44 -1.43 -1.03
H 1.00 0.27 -2.17

Rotational constants (GHz): 1.604, 0.202, 0.184